Calculated tautomeric equilibria (gas phase, 298.15 K, from a machine-learned potential, ±0.4 kcal/mol)

tautomer A: tautomer B; ΔH (A to B) (kcal/mol); ΔG (A to B) (kcal/mol); B at equilibrium (%)
CC(=O)CC(=O)CC#N: C=C(O)C=C(O)CC#N; 14.6; 15.6; <1
CC(=O)CC(=O)CC#N: CC(O)=CC(O)=CC#N; 6.4; 7.5; <1
CC(=O)CC(=O)CC#N: C=C(O)CC(=O)CC#N; 12.2; 12.6; <1
CC(=O)CC(=O)CC#N: C=C(O)CC(O)=CC#N; 15.5; 16.7; <1
CSCNC(=O)CCl: CSCNC(O)=CCl; 23.7; 23.9; <1
CSCNC(=O)CCl: CSCN=C(O)CCl; 14.1; 14.5; <1
CC(=S)OCC1CC1: C=C(S)OCC1CC1; 15.1; 15.2; <1
O=C(CC1CCC1)OO: OOC(O)=CC1CCC1; 26.5; 25.8; <1